Computed forces (±0.009 eV/Å), one bond to hydrogen stretched or pressed. Atoms in the order of the SMILES, hydrogens last

| molecule | bond | relaxed length (Å) | length (Å) | force on H, away from its neighbour (eV/Å) | energy above the relaxed shape (eV) |
| --- | --- | --- | --- | --- | --- |
| C=CC/C=C/C(=O)OCCF | C2–H14 | 1.09 | 0.96 | 6.60 | 0.38 |
| CC#C[C@@H](O)[C@@H](C)O | C7–H17 | 1.09 | 0.96 | 6.38 | 0.37 |
| CC(=O)NC/C(O)=C\C(C)C | C11–H26 | 1.09 | 1.42 | -4.48 | 0.99 |
| COCc1cc([Si](C)(C)C)n[nH]1 | C3–H17 | 1.09 | 0.95 | 6.29 | 0.36 |
| C[Si](C)(C)[C@@H](N)CCF | C4–H17 | 1.09 | 0.96 | 6.32 | 0.36 |
| C#C[C@@H]1CC[C@@H]1N | C5–H13 | 1.08 | 0.99 | 3.72 | 0.15 |